Computed proton affinities (isolated molecules, 298.15 K, ±2 kJ/mol)

CC(=O)NCc1cccs1:

ion formed: atom; proton affinity (kJ/mol)
CC(=[OH+])NCc1cccs1: O; 907

CC(=O)OCC(=O)NCC(=O)O:

CC(=O)OCC(=[OH+])NCC(=O)O: O; 902

CC(=O)OCC(=O)NCC(N)=O:

CC(=O)OCC(=[OH+])NCC(N)=O: O; 919
CC(=O)OCC(=O)NCC(N)=[OH+]: O; 912